A distorted molecule: calculated positions (Å) and forces (eV/Å, ±0.009); atoms in the order of the SMILES, hydrogens last

C=CC(=C)Oc1ccccc1

Energy above the relaxed shape: 4.340 eV

atom x y z Fx Fy Fz
C1 -2.428 -2.771 0.770 4.276 8.395 -11.539
C2 -1.665 -2.160 1.529 6.608 6.362 4.781
C3 -0.591 -0.871 1.239 -8.025 -7.602 -5.061
C4 0.221 -0.438 2.078 2.276 1.855 2.261
O5 -0.824 -0.757 -0.129 3.819 4.493 0.608
C6 0.141 0.415 -0.562 -1.011 -5.687 -1.177
C7 1.355 -0.016 -1.115 -1.253 -0.984 1.337
C8 2.155 0.925 -1.689 2.408 -1.976 -0.789
C9 1.677 2.179 -1.720 1.606 6.111 -0.841
C10 0.491 2.608 -1.167 -1.623 0.294 -0.353
C11 -0.376 1.618 -0.723 -1.457 1.947 1.222
H12 -2.920 -3.400 1.119 -8.191 -10.200 4.766
H13 -2.475 -2.394 -0.356 -0.124 -1.320 2.461
H14 -1.593 -2.321 2.579 -0.200 -0.705 0.779
H15 0.821 0.348 1.846 1.904 2.011 -0.676
H16 0.211 -0.686 3.078 -0.283 -0.916 1.809
H17 1.539 -1.076 -1.024 0.429 0.061 -0.142
H18 3.177 0.652 -2.099 -1.545 0.450 0.447
H19 2.300 3.090 -2.123 -0.842 -2.195 0.579
H20 0.076 3.639 -1.153 0.954 -0.739 -0.365
H21 -1.399 1.768 -0.384 0.271 0.347 -0.104

Bond to hydrogen, length, relaxed length, force on H away from its neighbour:
C1–H12 0.871 1.079 13.895
C1–H13 1.188 1.079 -2.746
C2–H14 1.065 1.081 0.861
C4–H15 1.016 1.077 2.835
C4–H16 1.030 1.078 1.979
C7–H17 1.080 1.080 0.001
C8–H18 1.135 1.081 -1.662
C9–H19 1.175 1.080 -2.347
C10–H20 1.111 1.082 -1.046
C11–H21 1.088 1.080 -0.239